## Bonds broken and formed, computed (isolated molecules, 298.15 K, bond dissociation enthalpies in kJ/mol, machine-learned potential, ±2 kJ/mol)

COC(=O)C1C=CCCC1c1ccc(C)cc1 + ClCl → Cl + COC(=O)C1C=CCCC1c1ccc(C)c(Cl)c1
Broken: H-C in COC(=O)C1C=CCCC1c1ccc(C)cc1 470, Cl-Cl in ClCl 242
Formed: H-Cl in Cl 431, C-Cl in COC(=O)C1C=CCCC1c1ccc(C)c(Cl)c1 409
ΔH = 712 - 840 = -128 kJ/mol

COC(=O)C1CCC=CC1CF + [H][H] → COC(=O)C1CC=CCC1 + CF
Broken: C-C in COC(=O)C1CCC=CC1CF 322, H-H in [H][H] 435
Formed: C-H in COC(=O)C1CC=CCC1 355, C-H in CF 423
ΔH = 757 - 778 = -21 kJ/mol

COC1C=CCCC1 + S → COC1C=CCCC1S + [H][H]
Broken: C-H in COC1C=CCCC1 417, S-H in S 380
Formed: C-S in COC1C=CCCC1S 317, H-H in [H][H] 435
ΔH = 797 - 752 = 45 kJ/mol

COC1CCC=CC1Cc1ccccc1 + [H][H] → Cc1ccccc1 + COC1CC=CCC1
Broken: C-C in COC1CCC=CC1Cc1ccccc1 266, H-H in [H][H] 435
Formed: C-H in Cc1ccccc1 375, C-H in COC1CC=CCC1 357
ΔH = 701 - 732 = -31 kJ/mol